## Calculated heats of reaction (gas phase, 298.15 K, from a machine-learned potential, ±0.6 kcal/mol)

| reaction | type | reaction enthalpy (kcal/mol) |
| --- | --- | --- |
| NCN(C=O)CCCl + chlorine (ClCl) -> NCN(C=O)C(Cl)CCl + hydrogen chloride (Cl) | chlorination of a saturated carbon | -27.6 |
| NCN(C=O)CCCl + water (O) -> NCNCCCl + formic acid (O=CO) | hydrolysis of the C(=O)-N bond | 8.5 |
| NCN(C=O)CCCl + methane (C) -> CCN(C=O)CN + chloromethane (CCl) | exchange of groups with methane | 4.4 |
| NCN(C=O)CCCl -> C=CN(C=O)CN + hydrogen chloride (Cl) | loss of hydrogen chloride | 10.7 |